Computed reaction thermochemistry (isolated molecules, 298.15 K, from a machine-learned potential, ±3 kJ/mol)

| reaction | type | heat of reaction (kJ/mol) | ΔG (kJ/mol) |
| --- | --- | --- | --- |
| CC(C)(C=O)Cc1ccccc1 + hydrogen cyanide (C#N) → CC(C)(Cc1ccccc1)C(O)C#N | addition of hydrogen cyanide to the carbonyl group | -62.8 | -12.0 |
| CC(C)(C=O)Cc1ccccc1 + hydroxylamine (NO) → CC(C)(C=NO)Cc1ccccc1 + water (O) | oxime formation | -52.5 | -45.4 |
| CC(C)(C=O)Cc1ccccc1 + nitric acid (O[N+](=O)[O-]) → CC(C)(C=O)Cc1ccccc1[N+](=O)[O-] + water (O) | nitration of the aromatic ring with nitric acid | -113.6 | -105.2 |
| CC(C)(C=O)Cc1ccccc1 + hydrogen ([H][H]) → CC(C)(CO)Cc1ccccc1 | hydrogenation of the C=O bond | -74.0 | -36.2 |
| CC(C)(C=O)Cc1ccccc1 + methane (C) → CC(C)(C)C=O + toluene (Cc1ccccc1) | exchange of groups with methane | 10.7 | -3.1 |
| CC(C)(C=O)Cc1ccccc1 + water (O) → CC(C)(Cc1ccccc1)C(O)O | hydration of the carbonyl group | -30.8 | 20.8 |
| CC(C)(C=O)Cc1ccccc1 + chlorine (ClCl) → CC(C)(C=O)C(Cl)c1ccccc1 + hydrogen chloride (Cl) | chlorination of a saturated carbon | -119.6 | -116.4 |
| CC(C)(C=O)Cc1ccccc1 + nitric acid (O[N+](=O)[O-]) → CC(C)(C=O)Cc1ccc([N+](=O)[O-])cc1 + water (O) | nitration of the aromatic ring with nitric acid | -129.3 | -122.6 |
| C=COC(C=Cc1ccc(C)cc1)C1CC1 + water (O) → Cc1ccc(C=CC(OC(C)O)C2CC2)cc1 | addition of water to the C=C bond | -74.4 | -28.4 |
| C=COC(C=Cc1ccc(C)cc1)C1CC1 + hydrogen bromide (Br) → Cc1ccc(C=CC(OC(C)Br)C2CC2)cc1 | addition of hydrogen bromide to the C=C bond | -87.6 | -41.0 |
| C=COC(C=Cc1ccc(C)cc1)C1CC1 + nitric acid (O[N+](=O)[O-]) → C=COC(C=Cc1ccc(C)cc1[N+](=O)[O-])C1CC1 + water (O) | nitration of the aromatic ring with nitric acid | -114.2 | -104.9 |
| C=COC(C=Cc1ccc(C)cc1)C1CC1 + hydrogen ([H][H]) → C=COC(CCc1ccc(C)cc1)C1CC1 | hydrogenation of the C=C bond | -116.8 | -80.3 |
| C=COC(C=Cc1ccc(C)cc1)C1CC1 + methane (C) → C=COCC1CC1 + CC=Cc1ccc(C)cc1 | exchange of groups with methane | 19.2 | 6.1 |
| C=COC(C=Cc1ccc(C)cc1)C1CC1 + hydrogen bromide (Br) → Cc1ccc(C=CC(OCCBr)C2CC2)cc1 | addition of hydrogen bromide to the C=C bond | -56.8 | -11.3 |
| C=COC(C=Cc1ccc(C)cc1)C1CC1 + hydrogen ([H][H]) → C=COC(C=Cc1ccc(C)cc1)C(C)C | opening of the three-membered ring with hydrogen | -158.7 | -125.0 |
| C=COC(C=Cc1ccc(C)cc1)C1CC1 + chlorine (ClCl) → C=COC(C=Cc1ccc(C)cc1)C1CC1Cl + hydrogen chloride (Cl) | chlorination of a saturated carbon | -116.2 | -112.8 |
| C=CC(O)OCC=Cc1ccc(N)cc1 + methane (C) → ethylene (C=C) + CC(O)OCC=Cc1ccc(N)cc1 | exchange of groups with methane | 14.6 | 8.9 |
| C=CC(O)OCC=Cc1ccc(N)cc1 + 1,3-butadiene (C=CC=C) → Nc1ccc(C=CCOC(O)C2CC=CCC2)cc1 | Diels-Alder reaction with 1,3-butadiene | -169.2 | -106.2 |
| C=CC(O)OCC=Cc1ccc(N)cc1 + bromine (BrBr) → Nc1ccc(C=CCOC(O)C(Br)CBr)cc1 | addition of bromine to the C=C bond | -134.7 | -81.3 |
| C=CC(O)OCC=Cc1ccc(N)cc1 + water (O) → C=CC(O)OCC(O)Cc1ccc(N)cc1 | addition of water to the C=C bond | -40.0 | 8.0 |
| C=CC(O)OCC=Cc1ccc(N)cc1 → C=CC(=O)OCC=Cc1ccc(N)cc1 + hydrogen ([H][H]) | loss of hydrogen from the alcohol | 0.6 | -36.4 |
| C=CC(O)OCC=Cc1ccc(N)cc1 + 1,3-butadiene (C=CC=C) → C=CC(O)OCC1CC=CCC1c1ccc(N)cc1 | Diels-Alder reaction with 1,3-butadiene | -155.9 | -93.0 |
| C=CC(O)OCC=Cc1ccc(N)cc1 + hydrogen ([H][H]) → C=CC(O)OCCCc1ccc(N)cc1 | hydrogenation of the C=C bond | -111.6 | -74.8 |
| C=CC(O)OCC=Cc1ccc(N)cc1 + chlorine (ClCl) → C=CC(O)OCC=Cc1ccc(N)cc1Cl + hydrogen chloride (Cl) | chlorination of the aromatic ring | -119.3 | -117.0 |
| CC(C=O)O[N+](=O)[O-] + methane (C) → acetaldehyde (CC=O) + ethyl nitrate (CCO[N+](=O)[O-]) | exchange of groups with methane | 6.7 | -2.9 |
| CC(C=O)O[N+](=O)[O-] + chlorine (ClCl) → O=CC(CCl)O[N+](=O)[O-] + hydrogen chloride (Cl) | chlorination of a saturated carbon | -100.3 | -96.9 |
| CC(C=O)O[N+](=O)[O-] + methylamine (CN) → CN=CC(C)O[N+](=O)[O-] + water (O) | imine formation with methylamine | -25.1 | -20.2 |
| CC(C=O)O[N+](=O)[O-] + hydrogen peroxide (OO) → CC(O[N+](=O)[O-])C(=O)O + water (O) | oxidation of the C(=O)-H group with hydrogen peroxide | -367.9 | -361.0 |
| CC(C=O)O[N+](=O)[O-] + hydrogen cyanide (C#N) → CC(O[N+](=O)[O-])C(O)C#N | addition of hydrogen cyanide to the carbonyl group | -58.3 | -11.7 |
| CC(C=O)O[N+](=O)[O-] + chlorine (ClCl) → CC(Cl)(C=O)O[N+](=O)[O-] + hydrogen chloride (Cl) | chlorination of a saturated carbon | -113.7 | -109.0 |
| CC(C=O)O[N+](=O)[O-] + methanol (CO) → COC(O)C(C)O[N+](=O)[O-] | addition of methanol to the carbonyl group | -58.9 | -4.3 |
| CC(C=O)O[N+](=O)[O-] + water (O) → CC(O)C=O + nitric acid (O[N+](=O)[O-]) | hydrolysis of the nitrate | 7.0 | 2.6 |